Proton affinities (computed, gas phase, 298.15 K, from a machine-learned potential, ±0.02 eV)

CC(CCCO)[N+](=O)[O-]

| ion formed | atom | proton affinity (eV) |
| --- | --- | --- |
| CC(CCC[OH2+])[N+](=O)[O-] | O | 8.658 |

CC(CCCl)C(=O)O

| ion formed | atom | proton affinity (eV) |
| --- | --- | --- |
| CC(CCCl)C(O)=[OH+] | O | 8.584 |

CC(CCCl)N(C)C

| ion formed | atom | proton affinity (eV) |
| --- | --- | --- |
| CC(CCCl)[NH+](C)C | N | 10.111 |

CC(CCF)C(=O)O

| ion formed | atom | proton affinity (eV) |
| --- | --- | --- |
| CC(CCF)C(O)=[OH+] | O | 8.665 |
| CC(CCF)C(=O)[OH2+] | O | 7.879 |

CC(CCF)N(C)C

| ion formed | atom | proton affinity (eV) |
| --- | --- | --- |
| CC(CCF)[NH+](C)C | N | 10.185 |

CC(CCS)C(C)(C)C

| ion formed | atom | proton affinity (eV) |
| --- | --- | --- |
| CC(CC[SH2+])C(C)(C)C | S | 8.408 |

CC(CCS)C(F)(F)F

| ion formed | atom | proton affinity (eV) |
| --- | --- | --- |
| CC(CC[SH2+])C(F)(F)F | S | 8.212 |